## Calculated electron affinities of radicals (isolated molecules, 298.15 K, ±0.5 kcal/mol)

| radical | anion | electron affinity (kcal/mol) |
| --- | --- | --- |
| C1CC2[N]CNC2CN1 | C1CC2[N-]CNC2CN1 | 24.3 |
| C1CC2NCNC2C[N]1 | C1CC2NCNC2C[N-]1 | 24.5 |
| C1CC2NC[N]C2CN1 | C1CC2NC[N-]C2CN1 | 25.1 |
| CC(C)OC(=O)[CH]Br | CC(C)OC(=O)[CH-]Br | 46.4 |
| [O]Nc1ccnnn1 | [O-]Nc1ccnnn1 | 49.0 |
| O[N]c1ccnnn1 | O[N-]c1ccnnn1 | 61.1 |